Conformers of CS[C@@H](O)CC(=O)Cc1ccccc1 (computed, gas phase, atoms numbered as in the SMILES, hydrogens last, from a machine-learned potential, ±0.4 kJ/mol)

conformer: shape | relative energy (kJ/mol)
1: C1-S2-C3-O4 55°; S2-C3-O4-H19 81°; S2-C3-C5-C6 -64°; C3-C5-C6-O7 -55°; C5-C6-C8-C9 58°; hydrogen bond O4-H···O7 1.96 Å | 0.00
2: C1-S2-C3-O4 57°; S2-C3-O4-H19 76°; S2-C3-C5-C6 -66°; C3-C5-C6-O7 -42°; C5-C6-C8-C9 57°; hydrogen bond O4-H···O7 1.95 Å | 0.36
3: C1-S2-C3-O4 -62°; S2-C3-O4-H19 -49°; S2-C3-C5-C6 68°; C3-C5-C6-O7 33°; C5-C6-C8-C9 69° | 0.42
4: C1-S2-C3-O4 62°; S2-C3-O4-H19 -176°; S2-C3-C5-C6 178°; C3-C5-C6-O7 9°; C5-C6-C8-C9 77°; hydrogen bond O4-H···O7 2.07 Å | 2.77
5: C1-S2-C3-O4 55°; S2-C3-O4-H19 81°; S2-C3-C5-C6 -63°; C3-C5-C6-O7 -56°; C5-C6-C8-C9 -177°; hydrogen bond O4-H···O7 1.96 Å | 3.18